Distorted molecules: computed positions (Å) and forces (eV/Å, ±0.009); atoms in the order of the SMILES, hydrogens last

**C=CC(C=C)OC/C=C\[SiH3]**

Energy above the relaxed shape: 5.25 eV

24
positions, forces
C 1.69 2.62 -0.51 -8.41 3.89 2.64
C 0.66 2.13 0.25 8.58 -5.20 -1.98
C 0.85 0.67 0.72 -5.17 2.63 1.77
C 1.81 0.03 0.01 5.07 -5.90 -4.35
C 2.73 -0.81 0.58 3.66 1.40 -0.48
O -0.46 0.04 0.56 0.18 -0.06 -2.32
C -0.66 -1.29 1.00 2.05 1.77 6.70
C -1.96 -1.72 0.69 -0.02 -6.43 3.65
C -2.60 -1.43 -0.33 -7.18 0.08 -6.48
Si -2.36 -0.13 -1.58 3.78 2.55 2.12
H 1.56 3.67 -0.66 0.49 0.43 -0.92
H 2.53 2.19 -0.52 6.37 -3.24 -0.62
H -0.18 2.53 0.40 -6.63 3.49 1.23
H 1.00 0.52 1.77 0.60 0.62 1.03
H 1.78 -0.17 -1.16 -0.48 1.09 2.51
H 3.15 -0.71 1.66 -1.49 -0.38 -1.70
H 3.64 -1.19 -0.12 -2.60 0.42 1.54
H 0.11 -2.13 0.98 -0.67 1.66 -0.60
H -0.80 -0.99 2.19 0.91 -1.56 -1.81
H -2.44 -2.75 1.10 1.99 2.45 0.29
H -3.59 -2.14 -0.56 2.44 2.13 0.59
H -0.94 -0.17 -2.13 -0.85 -0.38 -0.37
H -3.40 -0.08 -2.44 -2.14 -0.26 -2.19
H -2.24 1.34 -1.03 -0.47 -1.19 -0.24

**NC(=O)CC[C@@H](Br)c1ccccc1**

Energy above the relaxed shape: 6.76 eV

25
positions, forces
N 1.09 1.73 -3.67 8.92 13.88 -12.30
C 0.64 0.94 -2.96 -7.35 -9.52 8.39
O 0.97 -0.24 -2.90 0.18 -0.77 0.21
C -0.53 1.50 -2.22 -1.20 0.32 4.72
C -0.81 0.69 -0.91 0.99 -0.96 1.14
C 0.37 0.49 0.09 2.26 -2.18 -3.79
Br 1.00 2.17 0.62 0.75 1.31 0.64
C 0.06 -0.41 1.24 0.63 -1.01 -0.03
C 0.76 -1.67 1.28 1.68 -0.24 1.61
C 0.60 -2.50 2.48 6.88 -3.61 -9.63
C -0.28 -2.15 3.32 -6.63 -4.47 8.02
C -1.13 -1.13 3.32 -0.07 6.48 -4.57
C -0.91 -0.04 2.20 3.69 -8.84 2.65
H 1.83 1.54 -4.38 -0.91 -0.42 1.27
H 0.98 2.80 -3.66 -0.52 -2.55 0.49
H -1.50 1.71 -2.64 -0.14 -0.87 -1.39
H -0.40 2.55 -1.81 0.83 -0.89 -0.49
H -1.60 1.10 -0.32 -0.60 1.04 0.17
H -1.13 -0.35 -0.90 -0.20 -0.35 -1.60
H 1.36 -0.12 -0.64 -3.06 2.05 2.29
H 1.67 -2.01 0.56 -2.60 1.21 1.39
H 1.16 -3.64 2.24 -1.79 3.45 1.72
H -0.78 -3.06 4.05 2.02 2.37 -1.52
H -1.97 -0.98 3.93 -0.58 -0.16 0.92
H -1.42 0.76 2.05 -3.19 4.72 -0.31

**N#CCCON=O**

Energy above the relaxed shape: 1.07 eV

11
positions, forces
N 0.77 3.03 -1.07 -2.36 -8.68 0.76
C 0.43 1.81 -0.97 3.05 10.38 -0.99
C 0.02 0.47 -0.82 1.20 -2.39 -2.76
C 0.40 -0.09 0.52 -0.64 1.03 -0.59
O 0.08 -1.41 0.59 -0.78 -3.50 0.04
N -1.21 -1.66 1.22 -1.14 -0.65 0.34
O -1.58 -2.79 1.19 1.58 1.95 -0.37
H -1.01 0.44 -1.13 -0.59 -0.32 0.68
H 0.53 -0.18 -1.67 -0.64 1.27 1.54
H -0.12 0.49 1.23 -0.54 0.51 1.37
H 1.45 -0.06 0.70 0.87 0.41 -0.02

**CC(=O)/N=C\CC(=O)O**

Energy above the relaxed shape: 1.47 eV

16
positions, forces
C 1.53 -0.82 2.10 -8.69 1.82 0.99
C 0.45 -0.86 0.93 0.65 0.13 -0.35
O 0.58 -1.58 -0.06 0.30 0.21 0.74
N -0.74 -0.11 1.10 -0.14 3.21 -2.28
C -1.05 0.89 0.19 1.58 -5.12 4.61
C -0.30 1.19 -0.97 -0.48 1.29 -2.42
C -1.04 0.45 -2.19 1.08 3.62 0.97
O -1.63 1.06 -3.04 -0.10 -0.16 0.20
O -0.88 -0.80 -2.16 -2.00 -2.57 -3.36
H 1.68 0.19 2.36 0.22 1.00 0.36
H 2.33 -1.29 1.89 5.41 -3.38 -1.65
H 0.92 -1.31 2.94 1.13 0.61 -0.75
H -1.99 1.29 0.40 -1.34 0.90 0.09
H 0.73 0.86 -0.88 0.32 -0.08 -0.24
H -0.38 2.26 -1.26 0.26 -0.60 0.31
H -0.39 -1.19 -1.49 1.82 -0.87 2.78

**C#CCOC(=N)CO**

Energy above the relaxed shape: 0.36 eV

15
positions, forces
C 3.23 -1.65 -1.23 0.00 0.01 0.00
C 2.11 -1.51 -0.83 0.28 -0.73 -0.20
C 0.73 -1.37 -0.36 0.88 -1.06 -0.45
O 0.62 -0.02 -0.11 -4.25 2.02 1.55
C -0.75 0.29 0.34 1.98 -0.35 -0.63
N -1.65 -0.60 0.44 0.83 0.22 -0.20
C -0.88 1.76 0.65 0.30 -0.08 -0.07
O -2.20 2.13 0.95 0.01 -0.08 0.00
H 4.23 -1.77 -1.58 0.02 0.02 0.00
H 0.57 -1.96 0.54 -0.01 -0.03 0.07
H 0.02 -1.71 -1.11 -0.03 0.02 -0.03
H -2.50 -0.16 0.78 0.00 0.04 0.01
H -0.46 2.33 -0.19 0.01 0.00 0.00
H -0.27 1.98 1.53 0.00 -0.01 -0.02
H -2.68 2.24 0.13 -0.02 0.01 -0.02

**CC(C)(C)/C=C/C=C/C=C\Br**

Energy above the relaxed shape: 1.56 eV

26
positions, forces
C 2.59 -0.35 0.03 -1.00 1.95 -2.16
C 1.66 0.27 1.07 5.38 0.23 1.22
C 1.92 -0.52 2.35 2.50 -3.54 0.07
C 2.28 1.70 1.38 -1.15 -0.78 0.88
C 0.28 0.31 0.76 -1.51 1.45 2.11
C -0.27 -0.06 -0.36 -3.69 0.14 0.69
C -1.75 -0.02 -0.54 3.84 2.42 5.69
C -2.35 -0.41 -1.56 -1.78 -2.85 -8.17
C -3.77 -0.25 -1.83 -0.36 -1.11 -1.01
C -4.46 -0.66 -2.93 -0.16 1.12 1.64
Br -3.76 -1.35 -4.47 0.66 -0.50 -0.84
H 2.26 -1.30 -0.26 -0.54 -2.01 -0.12
H 3.63 -0.41 0.28 0.45 0.19 0.52
H 2.51 0.20 -0.97 0.25 -0.20 1.22
H 3.05 -0.63 2.71 -2.03 0.71 -1.17
H 1.43 -0.20 3.21 -1.19 0.91 1.33
H 1.65 -1.64 2.25 0.07 1.66 -0.13
H 2.19 2.33 0.52 -0.02 0.39 -0.16
H 1.71 2.08 2.25 0.32 0.25 -0.60
H 3.33 1.61 1.71 -0.29 -0.11 -0.29
H -0.30 0.73 1.63 0.13 -0.41 -1.15
H 0.26 -0.53 -1.08 1.59 -1.05 -2.19
H -2.28 0.44 0.30 0.01 -0.14 -0.22
H -1.74 -0.86 -2.48 -1.26 0.91 2.08
H -4.35 0.13 -1.03 -0.55 0.38 0.46
H -5.53 -0.51 -3.04 0.33 0.00 0.32